# Enthalpies of isomers (calculated, isolated molecules, 298.15 K)

## C8H19NO3 (±2 kJ/mol)

isomer              enthalpy above the lowest of these (kJ/mol)
COC(CCCO)(OC)N(C)C  0
COCC(CN(C)C)(OC)OC  62

## C7H11NO4S (±1 kJ/mol)

isomer                       enthalpy above the lowest of these (kJ/mol)
CS(=O)(=O)/C=N/OC(=O)CC1CC1  0
CS(=O)(=O)/C=N\OC(=O)CC1CC1  12

## C5H10O3 (±0.8 kJ/mol)

isomer       enthalpy above the lowest of these (kJ/mol)
COC/C=C\COO  0
COC/C=C/COO  6

## C9H16O3 (±0.9 kJ/mol)

isomer                enthalpy above the lowest of these (kJ/mol)
COCCOC(=O)/C=C/C(C)C  0
COCCOC(=O)/C=C\C(C)C  7

## C15H21F3O2S (±1.3 kJ/mol)

isomer                                                           enthalpy above the lowest of these (kJ/mol)
CCC(=O)[C@@H]1C[C@@H]1S[C@H]1[C@@H]2CCC[C@@H]2C[C@@H]1OC(F)(F)F  0
CCC(=O)[C@@H]1C[C@@H]1S[C@@H]1[C@H]2CCC[C@H]2C[C@H]1OC(F)(F)F    4
CCC(=O)[C@@H]1C[C@@H]1S[C@@H]1[C@@H]2CCC[C@@H]2C[C@H]1OC(F)(F)F  12
CCC(=O)[C@@H]1C[C@@H]1S[C@H]1[C@H]2CCC[C@@H]2C[C@H]1OC(F)(F)F    45

## C20H26N2O2 (±1.4 kJ/mol)

isomer                                             enthalpy above the lowest of these (kJ/mol)
c1ccc2nnc(OC[C@@H]3C[C@H]4CCCCC[C@@H]4CCO3)cc2c1   0
c1ccc2nnc(OC[C@@H]3C[C@@H]4CCCCC[C@H]4CCO3)cc2c1   0
c1ccc2nnc(OC[C@@H]3C[C@H]4CCCCC[C@H]4CCO3)cc2c1    5
c1ccc2nnc(OC[C@@H]3C[C@@H]4CCCCC[C@@H]4CCO3)cc2c1  10